**Electron affinities of radicals (computed, gas phase, 298.15 K, ±0.02 eV)**

radical: anion, electron affinity (eV)
CCc1cccc2ccc([NH])cc12: CCc1cccc2ccc([NH-])cc12, 1.872